## Conformers of N[C@@H](C(=O)NCC(=O)O)[C@@H]1CO1 (calculated, gas phase, atoms numbered as in the SMILES, hydrogens last, ±0.4 kJ/mol)

conformer: shape | relative energy (kJ/mol)
1: H13-N1-C2-C3 -52°; N1-C2-C3-O4 -5°; C2-C3-N5-C6 -175°; C3-N5-C6-C7 71°; N5-C6-C7-O8 10°; hydrogen bond N5-H···O12 1.99 Å | 0.0
2: H13-N1-C2-C3 81°; N1-C2-C3-O4 -164°; C2-C3-N5-C6 174°; C3-N5-C6-C7 76°; N5-C6-C7-O8 121°; hydrogen bond O9-H···O4 1.76 Å | 2.7
3: H13-N1-C2-C3 174°; N1-C2-C3-O4 152°; C2-C3-N5-C6 166°; C3-N5-C6-C7 -78°; N5-C6-C7-O8 -3°; hydrogen bond N5-H···N1 2.16 Å | 3.0
4: H13-N1-C2-C3 -75°; N1-C2-C3-O4 162°; C2-C3-N5-C6 -176°; C3-N5-C6-C7 176°; N5-C6-C7-O8 0° | 4.4
5: H13-N1-C2-C3 -75°; N1-C2-C3-O4 163°; C2-C3-N5-C6 -168°; C3-N5-C6-C7 75°; N5-C6-C7-O8 6° | 5.5